Bond dissociation enthalpies (computed, gas phase, 298.15 K, ±1.9 kJ/mol)

O=C=NCc1ccco1:

| bond | radicals formed | bond dissociation enthalpy (kJ/mol) |
| --- | --- | --- |
| C-N | [N]=C=O + [CH2]c1ccco1 | 313.0 |
| C-H | O=C=N[CH]c1ccco1 + hydrogen atom ([H]) | 338.2 |
| C-C | [CH2]N=C=O + [c]1ccco1 | 437.5 |
| C-H | O=C=NCc1c[c]co1 + hydrogen atom ([H]) | 502.8 |
| C-H | O=C=NCc1[c]cco1 + hydrogen atom ([H]) | 503.1 |
| C-H | O=C=NCc1cc[c]o1 + hydrogen atom ([H]) | 503.1 |

O=C=NCc1ccncc1:

| bond | radicals formed | bond dissociation enthalpy (kJ/mol) |
| --- | --- | --- |
| C-N | [N]=C=O + [CH2]c1ccncc1 | 327.8 |
| C-H | O=C=N[CH]c1ccncc1 + hydrogen atom ([H]) | 341.9 |
| C-C | [CH2]N=C=O + [c]1ccncc1 | 396.2 |
| C-H | O=C=NCc1c[c]ncc1 + hydrogen atom ([H]) | 449.4 |
| C-H | O=C=NCc1[c]cncc1 + hydrogen atom ([H]) | 472.8 |

C#CCCN=C=S:

| bond | radicals formed | bond dissociation enthalpy (kJ/mol) |
| --- | --- | --- |
| C-C | C#C[CH2] + [CH2]N=C=S | 289.8 |
| C-N | C#CC[CH2] + [N]=C=S | 311.3 |
| C-H | C#CC[CH]N=C=S + hydrogen atom ([H]) | 378.5 |
| C-H | C#C[CH]CN=C=S + hydrogen atom ([H]) | 380.1 |
| C-C | [C]#C + [CH2]CN=C=S | 525.4 |
| C-H | [C]#CCCN=C=S + hydrogen atom ([H]) | 559.6 |

C=CCN=C=S:

| bond | radicals formed | bond dissociation enthalpy (kJ/mol) |
| --- | --- | --- |
| C-N | allyl radical ([CH2]C=C) + [N]=C=S | 245.7 |
| C-H | C=C[CH]N=C=S + hydrogen atom ([H]) | 327.9 |
| C-C | vinyl radical ([CH]=C) + [CH2]N=C=S | 379.7 |
| C-H | C=[C]CN=C=S + hydrogen atom ([H]) | 454.1 |
| C-H | [CH]=CCN=C=S + hydrogen atom ([H]) | 467.6 |

CC#CCN=C=S:

| bond | radicals formed | bond dissociation enthalpy (kJ/mol) |
| --- | --- | --- |
| C-N | [CH2]C#CC + [N]=C=S | 248.2 |
| C-H | CC#C[CH]N=C=S + hydrogen atom ([H]) | 338.2 |
| C-H | [CH2]C#CCN=C=S + hydrogen atom ([H]) | 383.6 |
| C-C | [C]#CC + [CH2]N=C=S | 468.5 |
| C-C | methyl radical ([CH3]) + [C]#CCN=C=S | 531.8 |

CC(=O)CCN=C=S:

| bond | radicals formed | bond dissociation enthalpy (kJ/mol) |
| --- | --- | --- |
| C-N | [CH2]CC(C)=O + [N]=C=S | 310.4 |
| C-C | [CH2]C(C)=O + [CH2]N=C=S | 315.4 |
| C-C | acetyl radical (C[C]=O) + [CH2]CN=C=S | 354.9 |
| C-C | methyl radical ([CH3]) + O=[C]CCN=C=S | 361.1 |
| C-H | CC(=O)C[CH]N=C=S + hydrogen atom ([H]) | 377.1 |
| C-H | CC(=O)[CH]CN=C=S + hydrogen atom ([H]) | 394.6 |
| C-H | [CH2]C(=O)CCN=C=S + hydrogen atom ([H]) | 405.1 |

CC(=O)NCN=C=S:

| bond | radicals formed | bond dissociation enthalpy (kJ/mol) |
| --- | --- | --- |
| C-N | [CH2]NC(C)=O + [N]=C=S | 278.3 |
| C-H | CC(=O)N[CH]N=C=S + hydrogen atom ([H]) | 356.5 |
| C-N | CC([NH])=O + [CH2]N=C=S | 357.4 |
| C-C | methyl radical ([CH3]) + O=[C]NCN=C=S | 374.8 |
| C-N | acetyl radical (C[C]=O) + [NH]CN=C=S | 400.5 |
| C-H | [CH2]C(=O)NCN=C=S + hydrogen atom ([H]) | 412.1 |
| N-H | CC(=O)[N]CN=C=S + hydrogen atom ([H]) | 454.4 |

CC(C)CN=C=S:

| bond | radicals formed | bond dissociation enthalpy (kJ/mol) |
| --- | --- | --- |
| C-N | [CH2]C(C)C + [N]=C=S | 314.1 |
| C-C | isopropyl radical (C[CH]C) + [CH2]N=C=S | 334.1 |
| C-H | CC(C)[CH]N=C=S + hydrogen atom ([H]) | 374.7 |
| C-C | methyl radical ([CH3]) + C[CH]CN=C=S | 377.3 |
| C-H | C[C](C)CN=C=S + hydrogen atom ([H]) | 411.9 |
| C-H | [CH2]C(C)CN=C=S + hydrogen atom ([H]) | 427.3 |